Reaction energies (calculated, gas phase, 298.15 K, ±2 to 5 kJ/mol):

| reaction | reaction enthalpy (kJ/mol) |
| --- | --- |
| O=C(CC1CO1)NO + water, O ⇌ O=C(CC(O)CO)NO | -95.4 |
| C=CCC(=O)NCC(C)=O + hydroxylamine, NO ⇌ C=CCC(=O)NCC(C)=NO + water, O | -41.7 |
| COC(=O)COC(=O)C(N)SC + methane, C ⇌ COC(=O)C(N)SC + methyl acetate, COC(C)=O | 4.4 |
| Cc1ccc(C(C)(C)C)cc1Oc1ccc(C=O)nc1N + chlorine, ClCl ⇌ CC(C)(C)c1ccc(CCl)c(Oc2ccc(C=O)nc2N)c1 + hydrogen chloride, Cl | -111.2 |
| O=[N+]([O-])CCCO + 3 hydrogen, [H][H] ⇌ NCCCO + 2 water, O | -436.7 |